Enthalpies of homolysis of CC(C)(C)c1ncns1, computed (gas phase, 298.15 K, machine-learned potential, ±2 kJ/mol)

bond: radicals formed | enthalpy of homolysis (kJ/mol)
- C-C: methyl radical ([CH3]) + C[C](C)c1ncns1 | 309
- C-H: [CH2]C(C)(C)c1ncns1 + hydrogen atom ([H]) | 425
- C-C: tert-butyl radical (C[C](C)C) + [c]1ncns1 | 431
- C-H: CC(C)(C)c1n[c]ns1 + hydrogen atom ([H]) | 474